Conformers of C[C@@H](CN)CC1CCC1 (computed, isolated molecules, atoms numbered as in the SMILES, hydrogens last, ±0.1 kcal/mol):

conformer: shape | relative energy (kcal/mol)
- 1: C1-C2-C3-N4 -173°; C2-C3-N4-H16 55°; C1-C2-C5-C6 66°; C2-C5-C6-C7 170° | 0.00
- 2: C1-C2-C3-N4 -59°; C2-C3-N4-H16 72°; C1-C2-C5-C6 174°; C2-C5-C6-C7 -62° | 0.12